Torsional energies of CO/C=C/[C@@H]1CO1, computed (gas phase, the rest relaxed at each angle, atoms numbered as in the SMILES, hydrogens last, ±0.4 kJ/mol)

{"c1_o2_c3_c4_angle_degrees": 0, "torsional_energy_kj_per_mol": 0}
{"c1_o2_c3_c4_angle_degrees": 30, "torsional_energy_kj_per_mol": 8}
{"c1_o2_c3_c4_angle_degrees": 60, "torsional_energy_kj_per_mol": 23}
{"c1_o2_c3_c4_angle_degrees": 90, "torsional_energy_kj_per_mol": 24}
{"c1_o2_c3_c4_angle_degrees": 120, "torsional_energy_kj_per_mol": 16}
{"c1_o2_c3_c4_angle_degrees": 150, "torsional_energy_kj_per_mol": 9}
{"c1_o2_c3_c4_angle_degrees": 180, "torsional_energy_kj_per_mol": 8}
{"c1_o2_c3_c4_angle_degrees": 210, "torsional_energy_kj_per_mol": 9}
{"c1_o2_c3_c4_angle_degrees": 240, "torsional_energy_kj_per_mol": 15}
{"c1_o2_c3_c4_angle_degrees": 270, "torsional_energy_kj_per_mol": 23}
{"c1_o2_c3_c4_angle_degrees": 300, "torsional_energy_kj_per_mol": 23}
{"c1_o2_c3_c4_angle_degrees": 330, "torsional_energy_kj_per_mol": 8}